Relaxed molecules: calculated positions (Å); atoms in the order of the SMILES, hydrogens last

CC(=O)Oc1nccc(C2CCC2)n1

atom x y z
C1 -2.893 3.159 -1.436
C2 -2.067 2.427 -0.426
O3 -2.450 1.942 0.599
O4 -0.763 2.377 -0.828
C5 0.086 1.719 0.036
N6 0.725 2.491 0.897
C7 1.575 1.842 1.696
C8 1.765 0.472 1.623
C9 1.031 -0.228 0.669
C10 1.142 -1.703 0.494
C11 -0.166 -2.537 0.486
C12 0.450 -3.413 -0.626
C13 1.422 -2.254 -0.928
N14 0.180 0.416 -0.141
H15 -2.501 4.165 -1.562
H16 -3.922 3.194 -1.099
H17 -2.825 2.651 -2.395
H18 2.116 2.447 2.412
H19 2.455 -0.035 2.280
H20 1.855 -2.110 1.211
H21 -0.459 -3.010 1.420
H22 -0.983 -1.929 0.106
H23 0.974 -4.272 -0.211
H24 -0.205 -3.747 -1.426
H25 2.454 -2.489 -1.178
H26 1.006 -1.574 -1.671

Angles: C1–C2–O3 127°, C1–C2–O4 110°, O3–C2–O4 123°, C2–O4–C5 115°, O4–C5–N6 115°, O4–C5–N14 116°, N6–C5–N14 129°, C5–N6–C7 114°, N6–C7–C8 122°, C7–C8–C9 117°, C8–C9–C10 123°, C8–C9–N14 120°, C10–C9–N14 117°, C9–C10–C11 118°, C9–C10–C13 118°, C11–C10–C13 88°, C10–C11–C12 88°, C11–C12–C13 88°, C10–C13–C12 88°, C5–N14–C9 116°

C#C/N=C\C=C\COC

atom x y z
C1 2.700 2.365 -1.920
C2 1.740 2.736 -1.289
N3 0.709 3.281 -0.620
C4 -0.137 2.520 -0.017
C5 -0.123 1.071 0.039
C6 -1.077 0.412 0.710
C7 -1.159 -1.069 0.831
O8 -0.105 -1.679 0.138
C9 -0.167 -3.083 0.241
H10 3.541 2.028 -2.473
H11 -0.944 3.030 0.501
H12 0.666 0.537 -0.470
H13 -1.860 0.968 1.214
H14 -1.134 -1.350 1.894
H15 -2.127 -1.412 0.438
H16 0.674 -3.485 -0.315
H17 -1.098 -3.467 -0.186
H18 -0.099 -3.405 1.284

Angles: C1–C2–N3 174°, C2–N3–C4 120°, N3–C4–C5 127°, C4–C5–C6 120°, C5–C6–C7 125°, C6–C7–O8 111°, C7–O8–C9 111°

N3=C4 Z: C2 and C5 on the same side
C5=C6 E: C4 and C7 on opposite sides